Computed conformers of C=C[C@@H](CN)OC(=O)CCN (isolated molecules, atoms numbered as in the SMILES, hydrogens last, ±0.4 kJ/mol)

conformer  shape                                                                                     energy above the lowest (kJ/mol)
1          C1-C2-C3-C4 113°; C2-C3-C4-N5 176°; C3-C4-N5-H18 53°; C2-C3-O6-C7 135°; C3-O6-C7-O8 0°    0.0
2          C1-C2-C3-C4 127°; C2-C3-C4-N5 -179°; C3-C4-N5-H18 174°; C2-C3-O6-C7 85°; C3-O6-C7-O8 2°   0.2
3          C1-C2-C3-C4 113°; C2-C3-C4-N5 172°; C3-C4-N5-H18 178°; C2-C3-O6-C7 145°; C3-O6-C7-O8 -6°  2.9
4          C1-C2-C3-C4 8°; C2-C3-C4-N5 177°; C3-C4-N5-H18 52°; C2-C3-O6-C7 133°; C3-O6-C7-O8 -2°     4.4
5          C1-C2-C3-C4 107°; C2-C3-C4-N5 -65°; C3-C4-N5-H18 -171°; C2-C3-O6-C7 156°; C3-O6-C7-O8 0°  5.4